Electron affinities of radicals, computed (gas phase, 298.15 K, ±1.9 kJ/mol)

radical: anion; electron affinity (kJ/mol)
- [NH]Nc1cccnc1: [NH-]Nc1cccnc1; 75.3
- CC1([N]O)CNCC1F: CC1([N-]O)CNCC1F; 79.7
- CC1(N[O])CNCC1F: CC1(N[O-])CNCC1F; 100.5
- CC1(NO)C[N]CC1F: CC1(NO)C[N-]CC1F; 113.5
- [NH]CCc1nnsn1: [NH-]CCc1nnsn1; 118.7
- N[N]c1cccnc1: N[N-]c1cccnc1; 134.5
- O=C[C]1CO1: O=C[C-]1CO1; 144.9
- Cc1cc(C[O])n[nH]1: Cc1cc(C[O-])n[nH]1; 180.0
- [CH2]C(=O)CC=CCF: [CH2-]C(=O)CC=CCF; 202.9
- CC(=O)[CH]C=CCF: CC(=O)[CH-]C=CCF; 204.7
- [CH2]C(=O)N=CP(C)C: [CH2-]C(=O)N=CP(C)C; 211.2
- CCCC#CC[S]: CCCC#CC[S-]; 214.9
- CC(N)(O)[CH]C(=O)O: CC(N)(O)[CH-]C(=O)O; 218.0
- [O]CC(Br)CO: [O-]CC(Br)CO; 290.3
- CC1=CC(CO)=N[N]1: Cc1cc(CO)n[n-]1; 291.6
- CC(N)(O)CC([O])=O: CC(N)(O)CC(=O)[O-]; 384.7